# Computed conformers (gas phase, atoms numbered as in the SMILES, hydrogens last, ±0.4 kJ/mol)

## C=C(CO/C=C\[SiH3])S(C)(=O)=O

conformer,shape,ΔE (kJ/mol)
1,C1-C2-C3-O4 121°; C2-C3-O4-C5 114°; C3-O4-C5-C6 179°; C1-C2-S8-C9 -102°,0.00
2,C1-C2-C3-O4 -116°; C2-C3-O4-C5 70°; C3-O4-C5-C6 -177°; C1-C2-S8-C9 111°,1.50
3,C1-C2-C3-O4 -117°; C2-C3-O4-C5 -157°; C3-O4-C5-C6 -167°; C1-C2-S8-C9 106°,1.84
4,C1-C2-C3-O4 -1°; C2-C3-O4-C5 -82°; C3-O4-C5-C6 165°; C1-C2-S8-C9 -106°,4.80

## C=C(CO/C=C/[SiH3])[N+](=O)[O-]

conformer,shape,ΔE (kJ/mol)
1,C1-C2-C3-O4 0°; C2-C3-O4-C5 180°; C3-O4-C5-C6 0°; C1-C2-N8-O9 180°,0.00
2,C1-C2-C3-O4 -3°; C2-C3-O4-C5 -83°; C3-O4-C5-C6 6°; C1-C2-N8-O9 2°,2.97
3,C1-C2-C3-O4 -110°; C2-C3-O4-C5 -178°; C3-O4-C5-C6 -2°; C1-C2-N8-O9 -165°,5.92
4,C1-C2-C3-O4 -2°; C2-C3-O4-C5 -82°; C3-O4-C5-C6 170°; C1-C2-N8-O9 2°,7.00
5,C1-C2-C3-O4 0°; C2-C3-O4-C5 -178°; C3-O4-C5-C6 -175°; C1-C2-N8-O9 -1°,8.96

## C=C(CO/C=C/[SiH3])c1ccc(F)cc1

conformer,shape,ΔE (kJ/mol)
1,C1-C2-C3-O4 127°; C2-C3-O4-C5 177°; C3-O4-C5-C6 1°; C1-C2-C8-C9 151°,0.00
2,C1-C2-C3-O4 -103°; C2-C3-O4-C5 -179°; C3-O4-C5-C6 -1°; C1-C2-C8-C9 152°,0.37
3,C1-C2-C3-O4 -2°; C2-C3-O4-C5 179°; C3-O4-C5-C6 -1°; C1-C2-C8-C9 -42°,1.21
4,C1-C2-C3-O4 -12°; C2-C3-O4-C5 -80°; C3-O4-C5-C6 5°; C1-C2-C8-C9 -147°,2.10

## C=C(CO/C=C\[SiH3])c1ccc(F)cc1

conformer,shape,ΔE (kJ/mol)
1,C1-C2-C3-O4 132°; C2-C3-O4-C5 -65°; C3-O4-C5-C6 163°; C1-C2-C8-C9 153°,0.00
2,C1-C2-C3-O4 133°; C2-C3-O4-C5 -64°; C3-O4-C5-C6 167°; C1-C2-C8-C9 -27°,0.20
3,C1-C2-C3-O4 -134°; C2-C3-O4-C5 67°; C3-O4-C5-C6 -146°; C1-C2-C8-C9 -149°,0.57
4,C1-C2-C3-O4 -108°; C2-C3-O4-C5 72°; C3-O4-C5-C6 -160°; C1-C2-C8-C9 -27°,2.41
5,C1-C2-C3-O4 -105°; C2-C3-O4-C5 -175°; C3-O4-C5-C6 168°; C1-C2-C8-C9 -30°,4.00